Bond dissociation enthalpies, calculated (gas phase, 298.15 K, machine-learned potential, ±0.5 kcal/mol)

C=Cc1ccccc1C1CC1

bond,radicals formed,bond dissociation enthalpy (kcal/mol)
C-C,[CH]=C (vinyl radical) + [c]1ccccc1C1CC1,113.9
C-C,C=Cc1[c]cccc1 + [CH]1CC1,110.7
C-H,[CH]=Cc1ccccc1C1CC1 + [H] (hydrogen atom),110.9
C-H,C=[C]c1ccccc1C1CC1 + [H] (hydrogen atom),101.9
C-H,C=Cc1[c]cccc1C1CC1 + [H] (hydrogen atom),112.0
C-H,C=Cc1c[c]ccc1C1CC1 + [H] (hydrogen atom),112.7
C-H,C=Cc1cc[c]cc1C1CC1 + [H] (hydrogen atom),112.7
C-H,C=Cc1ccc[c]c1C1CC1 + [H] (hydrogen atom),112.2
C-H,C=Cc1ccccc1[C]1CC1 + [H] (hydrogen atom),96.6
C-H,C=Cc1ccccc1C1[CH]C1 + [H] (hydrogen atom),108.8

C=Cc1ccccc1C=C

bond,radicals formed,bond dissociation enthalpy (kcal/mol)
C-C,[CH]=C (vinyl radical) + C=Cc1[c]cccc1,113.7
C-H,[CH]=Cc1ccccc1C=C + [H] (hydrogen atom),111.2
C-H,C=[C]c1ccccc1C=C + [H] (hydrogen atom),101.1
C-H,C=Cc1[c]cccc1C=C + [H] (hydrogen atom),112.3
C-H,C=Cc1c[c]ccc1C=C + [H] (hydrogen atom),112.8